Bond lengths and angles, computed (gas phase, atoms numbered as in the SMILES, hydrogens last)

CNC(=O)[C@H]1OCC[C@H]([Si](C)(C)C)[C@H]1B(O)O:

bond: length (Å)
C1-N2: 1.447
N2-C3: 1.339
C3=O4: 1.230
C3-C5: 1.538
C5-O6: 1.425
O6-C7: 1.428
C7-C8: 1.515
C8-C9: 1.536
C9-Si10: 1.894
Si10-C11: 1.869
Si10-C12: 1.867
Si10-C13: 1.873
C9-C14: 1.549
C14-B15: 1.595
B15-O16: 1.372
B15-O17: 1.349
C14-C5: 1.532

angle: value (degrees)
C1-N2-C3: 121.3
N2-C3-O4: 121.4
N2-C3-C5: 114.0
O4-C3-C5: 124.5
C3-C5-O6: 109.0
C3-C5-C14: 116.1
O6-C5-C14: 111.7
C5-O6-C7: 112.5
O6-C7-C8: 112.8
C7-C8-C9: 111.6
C8-C9-Si10: 110.3
C8-C9-C14: 107.5
Si10-C9-C14: 115.7
C9-Si10-C11: 111.0

CNC(=O)[C@H]1OCC[C@@H]([Si](C)(C)C)[C@H]1B(O)O:

bond: length (Å)
C1-N2: 1.446
N2-C3: 1.338
C3=O4: 1.230
C3-C5: 1.522
C5-O6: 1.418
O6-C7: 1.425
C7-C8: 1.517
C8-C9: 1.534
C9-Si10: 1.898
Si10-C11: 1.867
Si10-C12: 1.870
Si10-C13: 1.874
C9-C14: 1.544
C14-B15: 1.591
B15-O16: 1.359
B15-O17: 1.367
C14-C5: 1.534

angle: value (degrees)
C1-N2-C3: 122.7
N2-C3-O4: 124.2
N2-C3-C5: 115.1
O4-C3-C5: 120.7
C3-C5-O6: 108.5
C3-C5-C14: 113.5
O6-C5-C14: 111.9
C5-O6-C7: 111.5
O6-C7-C8: 111.4
C7-C8-C9: 110.6
C8-C9-Si10: 113.1
C8-C9-C14: 110.0
Si10-C9-C14: 116.9
C9-Si10-C11: 112.7

CNC(=O)[C@H]1OCC[C@@H]([Si](C)(C)C)[C@@H]1B(O)O:

bond: length (Å)
C1-N2: 1.445
N2-C3: 1.341
C3=O4: 1.227
C3-C5: 1.516
C5-O6: 1.417
O6-C7: 1.420
C7-C8: 1.516
C8-C9: 1.536
C9-Si10: 1.891
Si10-C11: 1.870
Si10-C12: 1.873
Si10-C13: 1.869
C9-C14: 1.546
C14-B15: 1.585
B15-O16: 1.369
B15-O17: 1.372
C14-C5: 1.527

angle: value (degrees)
C1-N2-C3: 122.6
N2-C3-O4: 124.8
N2-C3-C5: 116.0
O4-C3-C5: 119.2
C3-C5-O6: 109.4
C3-C5-C14: 109.7
O6-C5-C14: 113.2
C5-O6-C7: 110.8
O6-C7-C8: 111.4
C7-C8-C9: 111.5
C8-C9-Si10: 111.1
C8-C9-C14: 109.3
Si10-C9-C14: 114.1
C9-Si10-C11: 111.0